Vibrations, calculated (isolated molecules, harmonic)

**C#C[C@@H]1CCCCCS[C@@H]1C[C@@]1(OC(F)(F)F)CCCSC1, C16H23F3OS2**

Frequencies (harmonic, cm-1): 20, 44, 54, 60, 75, 92, 101, 114, 127, 155, 160, 168, 190, 208, 214, 245, 264, 281, 295, 319, 334, 350, 371, 380, 387, 430, 437, 469, 487, 502, 519, 533, 542, 594, 612, 632, 646, 655, 663, 683, 693, 710, 724, 769, 784, 791, 823, 843, 859, 864, 889, 910, 940, 945, 967, 976, 996, 1004, 1017, 1033, 1049, 1075, 1076, 1098, 1106, 1124, 1146, 1158, 1176, 1178, 1192, 1198, 1210, 1223, 1248, 1256, 1271, 1276, 1278, 1290, 1298, 1303, 1309, 1321, 1325, 1333, 1345, 1366, 1370, 1380, 1384, 1398, 1404, 1406, 1409, 1464, 1479, 1480, 1489, 1490, 1496, 1501, 1507, 1513, 1517, 2167, 3021, 3036, 3040, 3051, 3052, 3053, 3056, 3057, 3061, 3062, 3062, 3073, 3076, 3079, 3088, 3094, 3096, 3099, 3109, 3115, 3139, 3144, 3461
Zero-point energy: 233.2 kcal/mol
Entropy at 298.15 K (vibrations below 60 cm^-1 counted as 60): 642.0 J/(mol K)
Rotational constants (GHz): 0.302, 0.211, 0.151

**C#C[C@@H]1CCCCCS[C@H]1C[C@@]1(OC(F)(F)F)CCCSC1, C16H23F3OS2**

Frequencies (harmonic, cm-1): 24, 35, 42, 66, 70, 100, 105, 111, 117, 144, 173, 174, 201, 210, 224, 238, 258, 265, 305, 313, 328, 347, 358, 372, 406, 426, 435, 444, 468, 473, 494, 524, 571, 611, 614, 646, 649, 656, 666, 691, 699, 720, 752, 772, 797, 800, 827, 835, 843, 867, 880, 912, 941, 943, 959, 965, 984, 1016, 1029, 1054, 1071, 1078, 1082, 1102, 1111, 1120, 1124, 1138, 1159, 1181, 1202, 1208, 1212, 1234, 1236, 1248, 1254, 1269, 1291, 1297, 1298, 1313, 1322, 1327, 1329, 1332, 1358, 1365, 1380, 1385, 1392, 1397, 1397, 1403, 1407, 1463, 1470, 1472, 1481, 1484, 1489, 1491, 1491, 1494, 1510, 2164, 3015, 3022, 3023, 3031, 3032, 3034, 3037, 3039, 3042, 3045, 3051, 3068, 3071, 3075, 3086, 3093, 3096, 3104, 3108, 3110, 3127, 3143, 3460
Zero-point energy: 232.9 kcal/mol
Entropy at 298.15 K (vibrations below 60 cm^-1 counted as 60): 641.2 J/(mol K)
Rotational constants (GHz): 0.395, 0.177, 0.165

**C#C[C@@H]1CCCCCS[C@H]1C[C@]1(OC(F)(F)F)CCCSC1, C16H23F3OS2**

Frequencies (harmonic, cm-1): 10, 36, 41, 55, 78, 86, 113, 124, 134, 138, 174, 180, 197, 213, 229, 255, 266, 292, 310, 321, 340, 349, 359, 373, 398, 428, 441, 464, 477, 492, 495, 520, 531, 577, 629, 641, 643, 650, 652, 686, 690, 740, 753, 784, 804, 813, 823, 837, 855, 865, 869, 922, 929, 951, 958, 970, 981, 1014, 1039, 1055, 1064, 1069, 1075, 1098, 1102, 1112, 1135, 1139, 1167, 1180, 1197, 1207, 1218, 1234, 1243, 1254, 1262, 1276, 1289, 1295, 1303, 1315, 1318, 1327, 1328, 1335, 1341, 1360, 1371, 1384, 1388, 1392, 1400, 1404, 1405, 1461, 1469, 1472, 1483, 1487, 1488, 1498, 1501, 1504, 1515, 2166, 3016, 3026, 3026, 3034, 3036, 3038, 3040, 3042, 3055, 3058, 3063, 3071, 3072, 3076, 3078, 3081, 3094, 3108, 3110, 3119, 3123, 3126, 3462
Zero-point energy: 233.1 kcal/mol
Entropy at 298.15 K (vibrations below 60 cm^-1 counted as 60): 638.3 J/(mol K)
Rotational constants (GHz): 0.292, 0.195, 0.168

**C#C[C@@H]1CCCCS1, C7H10S**

Frequencies (harmonic, cm-1): 98, 139, 215, 250, 326, 357, 375, 470, 488, 598, 642, 648, 680, 726, 804, 834, 884, 931, 960, 990, 1046, 1086, 1112, 1144, 1176, 1254, 1266, 1292, 1314, 1335, 1375, 1389, 1401, 1470, 1479, 1488, 1499, 2166, 3029, 3034, 3038, 3044, 3072, 3076, 3084, 3092, 3109, 3462
Zero-point energy: 95.4 kcal/mol
Entropy at 298.15 K (vibrations below 60 cm^-1 counted as 60): 364.8 J/(mol K)
Rotational constants (GHz): 2.213, 1.650, 1.333

**C#C[C@@H]1CCCN(C#Cc2cnccc2/C=N/c2ccccn2)C1, C20H18N4**

Frequencies (harmonic, cm-1): 16, 27, 31, 40, 58, 60, 90, 97, 110, 118, 160, 182, 202, 233, 252, 264, 270, 293, 316, 358, 404, 416, 438, 458, 466, 468, 498, 511, 531, 544, 561, 578, 584, 598, 630, 647, 653, 680, 744, 751, 763, 806, 809, 851, 855, 871, 878, 905, 914, 921, 948, 972, 972, 988, 993, 1007, 1012, 1022, 1031, 1061, 1064, 1068, 1109, 1115, 1132, 1160, 1161, 1165, 1180, 1202, 1227, 1253, 1257, 1260, 1281, 1298, 1301, 1318, 1325, 1330, 1340, 1367, 1384, 1388, 1398, 1405, 1426, 1456, 1471, 1487, 1494, 1498, 1500, 1512, 1518, 1581, 1611, 1630, 1639, 1670, 2171, 2288, 2974, 2978, 3033, 3045, 3046, 3095, 3101, 3108, 3112, 3124, 3163, 3176, 3182, 3193, 3212, 3212, 3220, 3460
Zero-point energy: 211.3 kcal/mol
Entropy at 298.15 K (vibrations below 60 cm^-1 counted as 60): 634.7 J/(mol K)
Rotational constants (GHz): 0.239, 0.184, 0.105

**C#C[C@@H]1CCCN(C(=O)Oc2[nH]cc(NN)c2S)[C@@H]([N+](=O)[O-])C1, C13H17N5O4S**

Frequencies (harmonic, cm-1): 7, 20, 46, 47, 72, 83, 87, 95, 114, 128, 136, 151, 167, 185, 191, 202, 227, 242, 271, 291, 298, 331, 343, 367, 374, 411, 429, 448, 480, 485, 501, 515, 534, 568, 576, 632, 643, 653, 659, 660, 687, 700, 738, 749, 764, 778, 823, 849, 854, 878, 890, 910, 940, 956, 965, 987, 1022, 1044, 1076, 1082, 1090, 1110, 1133, 1154, 1161, 1184, 1201, 1245, 1259, 1263, 1299, 1314, 1322, 1329, 1333, 1337, 1368, 1381, 1393, 1396, 1400, 1404, 1414, 1427, 1446, 1478, 1486, 1494, 1495, 1516, 1532, 1580, 1625, 1629, 1689, 1782, 2174, 2671, 3027, 3038, 3038, 3051, 3069, 3092, 3103, 3127, 3135, 3150, 3272, 3440, 3462, 3555, 3569, 3657
Zero-point energy: 195.4 kcal/mol
Entropy at 298.15 K (vibrations below 60 cm^-1 counted as 60): 660.5 J/(mol K)
Rotational constants (GHz): 0.566, 0.126, 0.110